Isomers (calculated, isolated molecules, 298.15 K, ±1.3 kJ/mol)

**C10H16N4O4S2**

{"isomer": "O=S(=O)(Nc1cnn[nH]1)[C@@H]1OCCCC[C@H]2COS[C@H]21", "enthalpy_above_the_lowest_of_these_kj_per_mol": 0.0}
{"isomer": "O=S(=O)(Nc1cnn[nH]1)[C@@H]1OCCCC[C@H]2COS[C@@H]21", "enthalpy_above_the_lowest_of_these_kj_per_mol": 0.9}
{"isomer": "O=S(=O)(Nc1cnn[nH]1)[C@@H]1OCCCC[C@@H]2COS[C@H]21", "enthalpy_above_the_lowest_of_these_kj_per_mol": 2.9}
{"isomer": "O=S(=O)(Nc1cnn[nH]1)[C@@H]1OCCCC[C@@H]2COS[C@@H]21", "enthalpy_above_the_lowest_of_these_kj_per_mol": 5.3}

**C13H14BClFN2O2P**

{"isomer": "C=CC[P@@](c1c(F)ccc2c1N(C#N)CC2)[C@@H](Cl)B(O)O", "enthalpy_above_the_lowest_of_these_kj_per_mol": 0.0}
{"isomer": "C=CC[P@@](c1c(F)ccc2c1N(C#N)CC2)[C@H](Cl)B(O)O", "enthalpy_above_the_lowest_of_these_kj_per_mol": 5.8}

**C5H9NO2S**

{"isomer": "COC(=O)C/N=C/SC", "enthalpy_above_the_lowest_of_these_kj_per_mol": 0.0}
{"isomer": "COC(=O)C/N=C\\SC", "enthalpy_above_the_lowest_of_these_kj_per_mol": 8.6}